**Calculated bonds broken and formed (gas phase, 298.15 K, bond dissociation enthalpies in kJ/mol, from a machine-learned potential, ±2 kJ/mol)**

CC(CO)[Si](C)(C)C + OO -> CO + C[Si](C)(C)C(O)CO: ΔH -197.4 kJ/mol
  broken: C-C in CC(CO)[Si](C)(C)C 357.5, O-O in OO 209.5
  formed: C-O in CO 384.1, C-O in C[Si](C)(C)C(O)CO 380.3